# Calculated molecules in contact (isolated molecules, best geometry found, against the relaxed molecules far apart, ±0.1 kcal/mol)

pair: interaction energy (kcal/mol); closest contact
- NCCC(=O)O with Nc1ccccc1 (aniline): -7.7; O···H 2.16 Å